Computed bonds broken and formed (isolated molecules, 298.15 K, bond dissociation enthalpies in kJ/mol, ±2 kJ/mol)

N#Cc1c[nH]c(C#N)n1 + N → N#CN + N#Cc1ncc[nH]1
Broken: C-C in N#Cc1c[nH]c(C#N)n1 568.9, N-H in N 448.6
Formed: C-N in N#CN 489.3, C-H in N#Cc1ncc[nH]1 494.9
ΔH = 1017.5 - 984.2 = 33.3 kJ/mol

CCc1cncnn1 + OO → O + CC(O)c1cncnn1
Broken: H-C in CCc1cncnn1 367.8, O-O in OO 209.5
Formed: H-O in O 496.4, C-O in CC(O)c1cncnn1 351.5
ΔH = 577.3 - 847.9 = -270.6 kJ/mol